Electron affinities of radicals, computed (gas phase, 298.15 K, machine-learned potential, ±2 kJ/mol):

radical: anion; electron affinity (kJ/mol)
[CH2]C(=O)CC(=O)Nc1cccc(CO)c1: [CH2-]C(=O)CC(=O)Nc1cccc(CO)c1; 275
CC(=O)[CH]C(=O)Nc1cccc(CO)c1: CC(=O)[CH-]C(=O)Nc1cccc(CO)c1; 308
CC(=O)CC(=O)[N]c1cccc(CO)c1: CC(=O)CC(=O)[N-]c1cccc(CO)c1; 308
CC(=O)CC(=O)Nc1cccc(C[O])c1: CC(=O)CC(=O)Nc1cccc(C[O-])c1; 226
O=C([CH]F)c1cccc(O)c1: O=C([CH-]F)c1cccc(O)c1; 207
[O]c1cccc(C(=O)CF)c1: O=C(CF)c1cccc([O-])c1; 273
[O]C(CO)C(O)B(O)O: [O-]C(CO)C(O)B(O)O; 297
[O]C(B(O)O)C(O)CO: [O-]C(B(O)O)C(O)CO; 290
[O]B(O)C(O)C(O)CO: [O-]B(O)C(O)C(O)CO; 379